## Reaction enthalpies from bond strengths (computed, isolated molecules, 298.15 K, bond dissociation enthalpies in kJ/mol, ±2 kJ/mol)

CC(=O)CC1C=C1C(C)=O + Br -> CC(=O)Br + CC(=O)C1=CC1C: ΔH 1 kJ/mol
  broken: C-C in CC(=O)CC1C=C1C(C)=O 334, Br-H in Br 365
  formed: C-Br in CC(=O)Br 290, C-H in CC(=O)C1=CC1C 408

CSCOCO + N -> CSN + COCO: ΔH 63 kJ/mol
  broken: S-C in CSCOCO 301, N-H in N 449
  formed: S-N in CSN 281, C-H in COCO 406